Bond dissociation enthalpies, computed (gas phase, 298.15 K, machine-learned potential, ±2 kJ/mol):

**CSc1cnccc1Cl**

bond: radicals formed, bond dissociation enthalpy (kJ/mol)
- C-H: CSc1cnc[c]c1Cl + [H], 478.4
- C-H: CSc1[c]nccc1Cl + [H], 453.7
- C-H: CSc1cn[c]cc1Cl + [H], 451.3
- C-H: [CH2]Sc1cnccc1Cl + [H], 399.2
- C-Cl: CSc1[c]ccnc1 + [Cl], 395.7
- C-S: C[S] + Clc1[c]cncc1, 364.3
- C-S: [CH3] + [S]c1cnccc1Cl, 284.4

**CSc1cnccc1F**

- C-F: CSc1[c]ccnc1 + [F], 521.5
- C-H: CSc1cnc[c]c1F + [H], 482.0
- C-H: CSc1[c]nccc1F + [H], 454.2
- C-H: CSc1cn[c]cc1F + [H], 451.9
- C-H: [CH2]Sc1cnccc1F + [H], 399.6
- C-S: C[S] + Fc1[c]cncc1, 366.8
- C-S: [CH3] + Fc1ccncc1[S], 284.4